Geometry, computed (gas phase, Å, at the energy minimum)

24
C9H13NO
H -2.6313 0.2439 -1.8390
C 1.2356 -2.8658 1.9039
C -1.0976 1.6219 -1.0802
H 0.9281 -1.7277 0.0396
C -0.9571 0.2663 -0.4012
H 3.1498 -2.0994 1.0771
C -0.7207 0.2439 1.0521
H -1.2910 0.9614 1.6329
H -3.0367 1.0002 -0.2133
C -0.4963 1.7344 -2.4351
H -1.0457 2.4901 -0.4381
C 2.3305 -1.8591 1.7367
N 0.1078 2.9240 -2.7037
H 0.7614 -2.9390 2.8714
C 0.1183 -0.5699 1.7032
H 0.6064 3.0124 -3.5697
H 0.2460 3.6102 -1.9885
H -0.4450 -0.4638 -1.0100
C -2.2832 0.7101 -0.9302
C 0.9791 -1.6067 1.1111
H 0.1860 -0.4713 2.7821
O -0.5442 0.8319 -3.2512
H 2.5935 -1.2537 2.5913
H 1.3065 -3.7942 1.3589
SMILES: NC(=O)[C@H]1C[C@@H]1/C=C\C1CC1

21
C7H8F3NO2
F 0.9736 -1.6533 -3.4380
H 2.4491 -0.9783 2.9697
C -1.0929 0.2311 0.5728
C -0.5752 -0.0312 1.9870
H -0.7371 2.1214 1.6444
C 0.5663 -0.4371 -3.8083
C 0.8879 0.0942 2.2399
N 1.4496 -0.9679 2.8785
C -0.3592 0.0536 -1.7476
H -1.1848 -0.5796 -2.0393
F 1.4188 0.0434 -4.6903
C -0.1625 0.5332 -0.5272
H 0.9463 -1.8261 2.9924
O 1.5363 1.0715 1.9128
F -0.6191 -0.5963 -4.4077
H -2.3351 1.3166 2.0603
H -1.0906 -0.8085 2.5329
C -1.3352 1.2225 1.6676
O 0.5056 0.4188 -2.7755
H -1.9350 -0.3904 0.2991
H 0.6930 1.1624 -0.3234
SMILES: NC(=O)[C@H]1C[C@H]1/C=C/OC(F)(F)F

21
C7H8F3NO2
N 2.0940 2.7504 1.9899
H 1.2705 -1.5526 -0.1523
O 1.9128 3.0968 -0.2346
F -1.9652 -3.3496 -2.2683
H -0.5030 2.3791 -0.9084
F -3.0812 -3.0196 -0.4685
H 0.3482 0.8705 1.6442
H -1.6741 -1.0453 -0.8612
H 1.3427 0.8322 -1.2507
H -1.4815 1.1087 -0.0170
C 0.5966 0.5131 -0.5346
C 1.5786 2.4819 0.7616
F -1.8784 -4.7953 -0.6725
C -0.7584 -1.5476 -0.5873
C 0.5895 1.3706 0.7167
C 0.4090 -0.9467 -0.4047
C -0.5122 1.4811 -0.3105
O -0.8586 -2.9190 -0.3875
H 1.7701 2.2804 2.8119
C -1.9319 -3.5078 -0.9449
H 2.7326 3.5186 2.0789
SMILES: NC(=O)[C@H]1C[C@@H]1/C=C/OC(F)(F)F

21
C7H8F3NO2
O 2.0535 -0.9680 2.3035
F -2.3470 2.9871 -0.9196
C -1.2342 2.3909 -1.3455
H 0.9118 -2.9194 1.0781
H 0.2044 -2.8096 -0.6175
C -1.6596 -0.8622 -0.0073
H 0.9575 -0.4451 -0.7646
O -0.9288 1.2983 -0.6223
C 0.9212 -0.8932 0.2166
H -0.5248 -1.1084 1.8445
H -2.7770 0.4983 -1.1996
N 2.7132 0.5975 0.8090
C -1.8775 0.2820 -0.6441
F -1.4134 2.1087 -2.6375
H -2.4614 -1.5871 -0.0586
C 1.9311 -0.4413 1.2129
H 2.4564 1.1403 0.0067
C 0.4460 -2.3181 0.3128
H 3.3076 1.0187 1.4998
C -0.4489 -1.2100 0.7691
F -0.2303 3.2406 -1.2364
SMILES: NC(=O)[C@H]1C[C@@H]1/C=C\OC(F)(F)F